Calculated geometry (gas phase, Å, at the energy minimum)

17
C8H8O
H -2.4724 -0.3566 -0.9157
H 0.7380 -2.2966 -1.1093
C 1.9778 -0.1039 -0.2110
C -2.2389 2.0902 1.1380
H -2.3436 -1.0737 0.6575
H 3.9625 0.6041 -0.0481
O -1.2224 -2.7175 -1.1421
H 2.2856 -1.0350 -0.6654
C 2.9138 0.7934 0.1251
H 2.6426 1.7355 0.5824
C -0.4712 -0.6615 -0.2637
C -2.0958 1.0066 0.6307
C -0.2906 -1.9834 -0.8824
H -2.3825 3.0419 1.5858
C 0.5676 0.1510 0.0220
C -1.9095 -0.3030 0.0179
H 0.3390 1.1086 0.4783

Structure: C#CC/C(C=O)=C/C=C

17
C8H8O
C -0.7990 1.5235 -2.4492
H -0.6942 -3.3173 0.6768
C -0.0508 1.3703 2.0388
H 1.1036 2.3447 -0.0045
H -0.1310 -3.5727 -1.0650
H -1.4560 1.5965 -3.2795
C -0.2714 -2.9040 -0.2293
H -0.5243 0.7908 2.8505
H 1.7588 0.8480 -0.6542
C 0.2098 0.6094 0.8078
C -0.0560 1.4527 -1.5034
C 0.0618 -1.6086 -0.3072
O 0.2234 2.5411 2.1884
H -0.5630 -1.1112 1.7041
H 0.4725 -1.2122 -1.2266
C 0.8368 1.3461 -0.3497
C -0.1211 -0.6969 0.8024

Structure: C#CC/C(C=O)=C\C=C